Computed torsional energies of C#COC(C)=O (isolated molecules, the rest relaxed at each angle, atoms numbered as in the SMILES, hydrogens last, from a machine-learned potential, ±0.4 kJ/mol)

C2-O3-C4-C5 angle (degrees)	torsional energy (kJ/mol)
0	9.5
60	25.3
120	26.1
180	0.0
240	26.1
300	25.3